Conformers (computed, isolated molecules, atoms numbered as in the SMILES, hydrogens last, from a machine-learned potential, ±0.1 kcal/mol)

CC[C@@H]1CCC[C@@H](Br)C1:

conformer  shape                                                    ΔE (kcal/mol)
1          C1-C2-C3-C4 -173°; C2 on C3 equatorial; Br8 on C7 axial  0.00
2          C1-C2-C3-C4 62°; C2 on C3 equatorial; Br8 on C7 axial    0.87
3          C1-C2-C3-C4 -174°; C2 on C3 axial; Br8 on C7 equatorial  1.25
4          C1-C2-C3-C4 -63°; C2 on C3 axial; Br8 on C7 equatorial   1.26
5          C1-C2-C3-C4 69°; C2 on C3 axial; Br8 on C7 equatorial    4.93

CC[C@@H]1CCC[C@H](Br)C1:

conformer  shape                                                         ΔE (kcal/mol)
1          C1-C2-C3-C4 -174°; C2 on C3 equatorial; Br8 on C7 equatorial  0.00
2          C1-C2-C3-C4 -63°; C2 on C3 equatorial; Br8 on C7 equatorial   0.02
3          C1-C2-C3-C4 63°; C2 on C3 equatorial; Br8 on C7 equatorial    0.80
4          C1-C2-C3-C4 -60°                                              6.08
5          C1-C2-C3-C4 -170°                                             6.27

C[C@@H](N=O)C1CC1:

conformer  shape                                ΔE (kcal/mol)
1          C1-C2-N3-O4 -123°; C1-C2-C5-C6 161°  0.00
2          C1-C2-N3-O4 115°; C1-C2-C5-C6 87°    0.79
3          C1-C2-N3-O4 9°; C1-C2-C5-C6 -46°     1.55
4          C1-C2-N3-O4 -134°; C1-C2-C5-C6 30°   1.63

16
C[C@@H](N=O)C1CC1 conformer 1, 0.00 kcal/mol
C 0.942 0.961 1.463
C 0.343 -0.224 0.729
N -0.442 -1.014 1.720
O -0.097 -2.169 1.800
C -0.623 0.192 -0.346
C -0.968 -0.785 -1.431
C -0.094 0.399 -1.737
H 1.463 1.603 0.755
H 0.156 1.542 1.944
H 1.648 0.637 2.226
H 1.112 -0.880 0.314
H -1.409 0.858 -0.017
H -1.978 -0.785 -1.811
H -0.497 -1.756 -1.387
H -0.514 1.204 -2.321
H 0.957 0.216 -1.902

16
C[C@@H](N=O)C1CC1 conformer 2, 0.79 kcal/mol
C -1.962 0.123 -0.314
C -0.627 0.542 0.288
N -0.929 0.917 1.710
O -0.420 0.195 2.530
C 0.449 -0.485 0.138
C 1.267 -0.472 -1.123
C 1.884 -0.053 0.183
H -1.847 -0.034 -1.385
H -2.299 -0.810 0.136
H -2.721 0.883 -0.147
H -0.314 1.489 -0.163
H 0.224 -1.453 0.562
H 1.564 -1.421 -1.542
H 1.053 0.298 -1.850
H 2.596 -0.718 0.646
H 2.082 0.999 0.330

16
C[C@@H](N=O)C1CC1 conformer 3, 1.55 kcal/mol
C -1.213 0.482 -1.008
C -0.969 0.143 0.444
N -1.588 -1.156 0.876
O -2.039 -1.815 -0.027
C 0.476 0.015 0.876
C 1.455 -0.772 0.053
C 1.585 0.723 0.153
H -0.876 1.495 -1.212
H -0.701 -0.203 -1.680
H -2.276 0.422 -1.233
H -1.453 0.878 1.094
H 0.594 -0.076 1.947
H 1.115 -1.178 -0.887
H 2.169 -1.385 0.579
H 2.388 1.127 0.749
H 1.333 1.301 -0.723

16
C[C@@H](N=O)C1CC1 conformer 4, 1.63 kcal/mol
C 0.828 -0.432 -1.408
C 0.231 0.747 -0.666
N -0.983 1.179 -1.428
O -1.052 2.374 -1.580
C -0.257 0.468 0.736
C 0.364 -0.592 1.602
C -1.029 -0.776 1.073
H 1.755 -0.749 -0.936
H 0.140 -1.274 -1.439
H 1.054 -0.148 -2.435
H 0.921 1.593 -0.652
H -0.575 1.364 1.253
H 0.489 -0.363 2.649
H 1.143 -1.205 1.176
H -1.855 -0.677 1.760
H -1.174 -1.509 0.295